Conformers, computed (gas phase, atoms numbered as in the SMILES, hydrogens last, machine-learned potential, ±0.1 kcal/mol)

**CSCOC(=O)[C@@H](N)F**

conformer,shape,relative energy (kcal/mol)
1,C1-S2-C3-O4 -75°; S2-C3-O4-C5 101°; C3-O4-C5-O6 0°; O4-C5-C7-N8 145°; C5-C7-N8-H16 50°,0.00
2,C1-S2-C3-O4 71°; S2-C3-O4-C5 -173°; C3-O4-C5-O6 -3°; O4-C5-C7-N8 152°; C5-C7-N8-H16 174°,0.51
3,C1-S2-C3-O4 -73°; S2-C3-O4-C5 142°; C3-O4-C5-O6 -1°; O4-C5-C7-N8 146°; C5-C7-N8-H16 175°,0.98
4,C1-S2-C3-O4 -179°; S2-C3-O4-C5 -178°; C3-O4-C5-O6 -2°; O4-C5-C7-N8 147°; C5-C7-N8-H16 175°,3.94

**CSCOC(=O)[C@@H](N)N(C)C**

conformer,shape,relative energy (kcal/mol)
1,C1-S2-C3-O4 -83°; S2-C3-O4-C5 96°; C3-O4-C5-O6 -1°; O4-C5-C7-N8 -36°; C5-C7-N8-H18 171°,0.00
2,C1-S2-C3-O4 -69°; S2-C3-O4-C5 -176°; C3-O4-C5-O6 0°; O4-C5-C7-N8 149°; C5-C7-N8-H18 42°,0.04
3,C1-S2-C3-O4 69°; S2-C3-O4-C5 179°; C3-O4-C5-O6 -1°; O4-C5-C7-N8 149°; C5-C7-N8-H18 161°,0.10
4,C1-S2-C3-O4 68°; S2-C3-O4-C5 -162°; C3-O4-C5-O6 -5°; O4-C5-C7-N8 145°; C5-C7-N8-H18 173°,1.07
5,C1-S2-C3-O4 -68°; S2-C3-O4-C5 -179°; C3-O4-C5-O6 0°; O4-C5-C7-N8 -171°; C5-C7-N8-H18 -160°,1.39

**CSCOC(=O)[C@@H](N)S**

conformer,shape,relative energy (kcal/mol)
1,C1-S2-C3-O4 73°; S2-C3-O4-C5 84°; C3-O4-C5-O6 0°; O4-C5-C7-N8 140°; C5-C7-N8-H16 47°,0.00
2,C1-S2-C3-O4 70°; S2-C3-O4-C5 -175°; C3-O4-C5-O6 -4°; O4-C5-C7-N8 144°; C5-C7-N8-H16 46°,0.28
3,C1-S2-C3-O4 -72°; S2-C3-O4-C5 105°; C3-O4-C5-O6 4°; O4-C5-C7-N8 -30°; C5-C7-N8-H16 176°,1.17
4,C1-S2-C3-O4 -70°; S2-C3-O4-C5 -175°; C3-O4-C5-O6 -3°; O4-C5-C7-N8 157°; C5-C7-N8-H16 45°,1.47
5,C1-S2-C3-O4 70°; S2-C3-O4-C5 -173°; C3-O4-C5-O6 -4°; O4-C5-C7-N8 158°; C5-C7-N8-H16 44°,1.50

**CSCOC(=O)[C@@H](N)SC**

conformer,shape,relative energy (kcal/mol)
1,C1-S2-C3-O4 69°; S2-C3-O4-C5 -172°; C3-O4-C5-O6 -5°; O4-C5-C7-N8 146°; C5-C7-N8-H17 44°,0.00
2,C1-S2-C3-O4 -70°; S2-C3-O4-C5 104°; C3-O4-C5-O6 5°; O4-C5-C7-N8 -32°; C5-C7-N8-H17 53°,0.22
3,C1-S2-C3-O4 -69°; S2-C3-O4-C5 -175°; C3-O4-C5-O6 -2°; O4-C5-C7-N8 145°; C5-C7-N8-H17 166°,0.46
4,C1-S2-C3-O4 -70°; S2-C3-O4-C5 -178°; C3-O4-C5-O6 -3°; O4-C5-C7-N8 156°; C5-C7-N8-H17 162°,1.02
5,C1-S2-C3-O4 70°; S2-C3-O4-C5 170°; C3-O4-C5-O6 -2°; O4-C5-C7-N8 154°; C5-C7-N8-H17 42°,1.39

**N#C[C@@H](N)C(=O)OCBr**

conformer,shape,relative energy (kcal/mol)
1,C2-C3-N4-H11 179°; C2-C3-C5-O6 -126°; C3-C5-O7-C8 176°; C5-O7-C8-Br9 -84°,0.00
2,C2-C3-N4-H11 64°; C2-C3-C5-O6 -119°; C3-C5-O7-C8 -177°; C5-O7-C8-Br9 83°,0.55
3,C2-C3-N4-H11 162°; C2-C3-C5-O6 -144°; C3-C5-O7-C8 174°; C5-O7-C8-Br9 -83°,0.89
4,C2-C3-N4-H11 157°; C2-C3-C5-O6 -142°; C3-C5-O7-C8 179°; C5-O7-C8-Br9 83°,1.68
5,C2-C3-N4-H11 -47°; C2-C3-C5-O6 -101°; C3-C5-O7-C8 -176°; C5-O7-C8-Br9 177°,1.85

**N#C[C@@H](N)C(=O)OCC(N)=O**

conformer,shape,relative energy (kcal/mol)
1,C2-C3-N4-H13 -175°; C2-C3-C5-O6 -120°; C3-C5-O7-C8 -172°; C5-O7-C8-C9 103°; O7-C8-C9-N10 -1°,0.00
2,C2-C3-N4-H13 -87°; C2-C3-C5-O6 -143°; C3-C5-O7-C8 -175°; C5-O7-C8-C9 138°; O7-C8-C9-N10 -8°,0.94
3,C2-C3-N4-H13 46°; C2-C3-C5-O6 105°; C3-C5-O7-C8 -166°; C5-O7-C8-C9 86°; O7-C8-C9-N10 2°,1.29
4,C2-C3-N4-H13 63°; C2-C3-C5-O6 160°; C3-C5-O7-C8 -179°; C5-O7-C8-C9 -163°; O7-C8-C9-N10 9°,1.79